**Conformers (calculated, isolated molecules, atoms numbered as in the SMILES, hydrogens last, machine-learned potential, ±0.4 kJ/mol)**

**CC(=O)NCN(C=O)C[N+](=O)[O-]**

conformer	shape	energy above the lowest (kJ/mol)
1	C1-C2-N4-C5 176°; C2-N4-C5-N6 -71°; N4-C5-N6-C7 -75°; C5-N6-C7-O8 3°; C5-N6-C9-N10 78°	0.0
2	C1-C2-N4-C5 169°; C2-N4-C5-N6 -80°; N4-C5-N6-C7 -99°; C5-N6-C7-O8 175°; C5-N6-C9-N10 -92°	3.9
3	C1-C2-N4-C5 175°; C2-N4-C5-N6 -95°; N4-C5-N6-C7 70°; C5-N6-C7-O8 -171°; C5-N6-C9-N10 80°; hydrogen bond N4-H···O11 2.25 Å	9.5
4	C1-C2-N4-C5 179°; C2-N4-C5-N6 83°; N4-C5-N6-C7 105°; C5-N6-C7-O8 173°; C5-N6-C9-N10 -82°	10.0

**CC(=O)OCN(C)C=O**

conformer	shape	energy above the lowest (kJ/mol)
1	C1-C2-O4-C5 176°; C2-O4-C5-N6 -84°; O4-C5-N6-C7 -68°; C5-N6-C8-O9 -175°	0.0
2	C1-C2-O4-C5 179°; C2-O4-C5-N6 -180°; O4-C5-N6-C7 -72°; C5-N6-C8-O9 -173°	4.5
3	C1-C2-O4-C5 179°; C2-O4-C5-N6 177°; O4-C5-N6-C7 -73°; C5-N6-C8-O9 4°	8.4
4	C1-C2-O4-C5 -16°; C2-O4-C5-N6 -87°; O4-C5-N6-C7 -61°; C5-N6-C8-O9 -1°	28.5

18
CC(=O)OCN(C)C=O conformer 1, 0.0 kJ/mol
C 2.0561 0.6345 1.9802
C 0.6545 0.3481 1.5386
O -0.1034 -0.4217 2.0677
O 0.3343 1.0671 0.4373
C -0.9681 0.7938 -0.1138
N -0.9646 -0.3371 -0.9708
C -0.2596 -0.2488 -2.2346
C -1.4644 -1.5379 -0.5442
O -1.4232 -2.5626 -1.1877
H 2.2089 0.2296 2.9741
H 2.7464 0.1595 1.2849
H 2.2485 1.7038 1.9633
H -1.6763 0.6380 0.6950
H -1.2059 1.6937 -0.6740
H 0.8154 -0.1627 -2.0795
H -0.4686 -1.1512 -2.7990
H -0.6081 0.6225 -2.7876
H -1.9217 -1.4684 0.4502

18
CC(=O)OCN(C)C=O conformer 2, 4.5 kJ/mol
C 2.2262 -0.3691 -2.1254
C 1.8763 -0.3935 -0.6690
O 2.6365 -0.6252 0.2359
O 0.5668 -0.1351 -0.4762
C 0.1529 -0.1736 0.9071
N -1.2318 0.1085 0.9685
C -1.6833 1.4647 0.7226
C -2.1364 -0.9129 1.0159
O -3.3368 -0.7795 0.9471
H 3.3006 -0.4550 -2.2384
H 1.7345 -1.2026 -2.6238
H 1.8652 0.5489 -2.5823
H 0.7274 0.5682 1.4576
H 0.3586 -1.1623 1.3114
H -1.1392 2.1506 1.3699
H -1.5220 1.7482 -0.3168
H -2.7440 1.5106 0.9452
H -1.6515 -1.8908 1.1507

18
CC(=O)OCN(C)C=O conformer 3, 8.4 kJ/mol
C 2.0856 1.7656 1.4449
C 0.7178 1.7011 0.8359
O -0.0486 2.6226 0.7246
O 0.4340 0.4544 0.4097
C -0.8798 0.3105 -0.1672
N -1.0083 -1.0299 -0.6196
C -0.2806 -1.4280 -1.8057
C -1.6218 -1.9508 0.1804
O -2.1404 -1.7112 1.2471
H 2.8292 1.4753 0.7056
H 2.2769 2.7747 1.7902
H 2.1504 1.0644 2.2737
H -1.6319 0.5114 0.5883
H -0.9728 1.0067 -0.9980
H -0.5957 -0.8301 -2.6602
H -0.4909 -2.4733 -2.0183
H 0.7931 -1.3080 -1.6650
H -1.6163 -2.9556 -0.2665

18
CC(=O)OCN(C)C=O conformer 4, 28.5 kJ/mol
C -0.3907 -0.4165 -2.2906
C 0.6603 -1.1665 -1.5228
O 1.6713 -1.5894 -2.0053
O 0.4292 -1.4309 -0.2007
C -0.5859 -0.7451 0.5171
N -0.0862 0.4803 1.0719
C 0.9967 0.3908 2.0309
C -0.6099 1.6770 0.6945
O -1.5011 1.8289 -0.1165
H -0.6100 0.5548 -1.8520
H -1.3198 -0.9863 -2.3015
H -0.0309 -0.2978 -3.3057
H -0.8565 -1.4263 1.3213
H -1.4535 -0.5108 -0.0910
H 1.2704 1.3920 2.3533
H 1.8639 -0.0876 1.5807
H 0.6870 -0.1870 2.9019
H -0.1343 2.5204 1.2143

**CC(=O)OCN(C=O)CC(F)(F)F**

conformer	shape	energy above the lowest (kJ/mol)
1	C1-C2-O4-C5 -178°; C2-O4-C5-N6 -177°; O4-C5-N6-C7 94°; C5-N6-C7-O8 -171°; C5-N6-C9-C10 -89°	0.0
2	C1-C2-O4-C5 179°; C2-O4-C5-N6 178°; O4-C5-N6-C7 93°; C5-N6-C7-O8 -171°; C5-N6-C9-C10 -88°	0.2
3	C1-C2-O4-C5 176°; C2-O4-C5-N6 -165°; O4-C5-N6-C7 -87°; C5-N6-C7-O8 177°; C5-N6-C9-C10 -70°	3.5
4	C1-C2-O4-C5 178°; C2-O4-C5-N6 -168°; O4-C5-N6-C7 -87°; C5-N6-C7-O8 177°; C5-N6-C9-C10 -72°	5.0